Torsional energies, computed (gas phase, the rest relaxed at each angle, atoms numbered as in the SMILES, hydrogens last, machine-learned potential, ±0.4 kJ/mol)

COC(=O)[C@@H](C)F

C1-O2-C3-O4 angle (degrees)	torsional energy (kJ/mol)
-150	38.0
-120	46.7
-90	51.4
-60	36.9
-30	13.7
0	0.0
30	12.2
60	36.0
90	49.7
120	46.9
150	36.2
180	32.0

O=S1(=O)CCC=C1c1ccc(F)cc1

C6-C7-C8-C9 angle (degrees)	torsional energy (kJ/mol)
-150	0.0
-120	2.9
-90	7.4
-60	2.8
-30	0.0
0	2.0
30	0.0
60	2.8
90	7.4
120	2.9
150	0.0
180	2.0

FC(F)(F)c1ccon1

F1-C2-C5-C6 angle (degrees)	torsional energy (kJ/mol)
-150	0.6
-120	1.4
-90	0.7
-60	0.0
-30	0.6
0	1.4
30	0.6
60	0.0
90	0.7
120	1.4
150	0.6
180	0.0